## Reaction enthalpies from bond strengths (computed, isolated molecules, 298.15 K, bond dissociation enthalpies in kJ/mol, from a machine-learned potential, ±3 kJ/mol)

CCc1cccc(C(=O)OCC(=O)OC)c1 + [H][H] (hydrogen) → CO (methanol) + CCc1cccc(C(=O)OCC=O)c1; broken O-C in CCc1cccc(C(=O)OCC(=O)OC)c1 420, H-H in [H][H] (hydrogen) 435; formed O-H in CO (methanol) 438, C-H in CCc1cccc(C(=O)OCC=O)c1 374; ΔH 855 - 812 = 43 kJ/mol

CCc1cccc(C(=O)OCC(C)C)c1 + OO (hydrogen peroxide) → CCO (ethanol) + CC(C)COC(=O)c1cccc(O)c1; broken C-C in CCc1cccc(C(=O)OCC(C)C)c1 429, O-O in OO (hydrogen peroxide) 210; formed C-O in CCO (ethanol) 393, C-O in CC(C)COC(=O)c1cccc(O)c1 468; ΔH 639 - 861 = -222 kJ/mol

CCc1cccc(C(=O)OCC(N)=O)c1 + O (water) → NC(=O)O + CCc1cccc(C(=O)OC)c1; broken C-C in CCc1cccc(C(=O)OCC(N)=O)c1 357, O-H in O (water) 496; formed C-O in NC(=O)O 457, C-H in CCc1cccc(C(=O)OC)c1 415; ΔH 853 - 872 = -19 kJ/mol

CCc1cccc(C(=O)OCCl)c1 + O (water) → CC(O)c1cccc(C(=O)OCCl)c1 + [H][H] (hydrogen); broken C-H in CCc1cccc(C(=O)OCCl)c1 367, O-H in O (water) 496; formed C-O in CC(O)c1cccc(C(=O)OCCl)c1 345, H-H in [H][H] (hydrogen) 435; ΔH 863 - 780 = 83 kJ/mol